Computed conformers (gas phase, atoms numbered as in the SMILES, hydrogens last, ±0.4 kJ/mol)

CO[C@H]1C[C@H](/C=N/O)[C@H](OC)CN1:

conformer: shape | energy above the lowest (kJ/mol)
1: C1-O2-C3-C4 171°; C4-C5-C6-N7 122°; C6-N7-O8-H22 179°; C5-C9-O10-C11 157°; O2 on C3 axial; C6 on C5 equatorial; O10 on C9 axial | 0.0
2: C1-O2-C3-C4 172°; C4-C5-C6-N7 5°; C6-N7-O8-H22 179°; C5-C9-O10-C11 160°; O2 on C3 axial; C6 on C5 equatorial; O10 on C9 axial | 2.9
3: C1-O2-C3-C4 166°; C4-C5-C6-N7 3°; C6-N7-O8-H22 -180°; C5-C9-O10-C11 164°; O2 on C3 equatorial; C6 on C5 axial; O10 on C9 equatorial | 9.7
4: C1-O2-C3-C4 167°; C4-C5-C6-N7 10°; C6-N7-O8-H22 180°; C5-C9-O10-C11 70°; O2 on C3 equatorial; C6 on C5 axial; O10 on C9 equatorial | 9.7
5: C1-O2-C3-C4 168°; C4-C5-C6-N7 112°; C6-N7-O8-H22 -180°; C5-C9-O10-C11 65°; O2 on C3 equatorial; C6 on C5 axial; O10 on C9 equatorial | 9.9

CO[C@H]1C[C@H](/C=N/O)[C@@H](OC)CN1:

1: C1-O2-C3-C4 73°; C4-C5-C6-N7 1°; C6-N7-O8-H22 -180°; C5-C9-O10-C11 -162°; O2 on C3 axial; C6 on C5 equatorial; O10 on C9 equatorial | 0.0
2: C1-O2-C3-C4 70°; C4-C5-C6-N7 113°; C6-N7-O8-H22 -179°; C5-C9-O10-C11 54°; O2 on C3 axial; C6 on C5 equatorial; O10 on C9 equatorial | 7.3
3: C1-O2-C3-C4 175°; C4-C5-C6-N7 1°; C6-N7-O8-H22 180°; C5-C9-O10-C11 68°; O2 on C3 axial; C6 on C5 equatorial; O10 on C9 equatorial | 7.3
4: C1-O2-C3-C4 172°; C4-C5-C6-N7 -111°; C6-N7-O8-H22 178°; C5-C9-O10-C11 -82° | 15.7

CO[C@H]1C[C@H](/C=N\O)[C@H](OC)CN1:

1: C1-O2-C3-C4 175°; C4-C5-C6-N7 155°; C6-N7-O8-H22 -177°; C5-C9-O10-C11 170°; O2 on C3 axial; C6 on C5 equatorial; O10 on C9 axial | 0.0
2: C1-O2-C3-C4 70°; C4-C5-C6-N7 153°; C6-N7-O8-H22 -178°; C5-C9-O10-C11 178°; O2 on C3 axial; C6 on C5 equatorial; O10 on C9 axial | 3.0
3: C1-O2-C3-C4 80°; C4-C5-C6-N7 75°; C6-N7-O8-H22 178°; C5-C9-O10-C11 69°; O2 on C3 equatorial; C6 on C5 axial; O10 on C9 equatorial | 12.1
4: C1-O2-C3-C4 171°; C4-C5-C6-N7 73°; C6-N7-O8-H22 178°; C5-C9-O10-C11 161°; O2 on C3 equatorial; C6 on C5 axial; O10 on C9 equatorial | 15.9
5: C1-O2-C3-C4 69°; C4-C5-C6-N7 77°; C6-N7-O8-H22 178°; C5-C9-O10-C11 67° | 19.5

CO[C@H]1C[C@@H](/C=N/O)[C@H](OC)CN1:

1: C1-O2-C3-C4 168°; C4-C5-C6-N7 -106°; C6-N7-O8-H22 179°; C5-C9-O10-C11 162°; O2 on C3 equatorial; C6 on C5 equatorial; O10 on C9 equatorial | 0.0
2: C1-O2-C3-C4 -55°; C4-C5-C6-N7 1°; C6-N7-O8-H22 180°; C5-C9-O10-C11 159°; O2 on C3 equatorial; C6 on C5 equatorial; O10 on C9 equatorial | 1.9
3: C1-O2-C3-C4 167°; C4-C5-C6-N7 -114°; C6-N7-O8-H22 180°; C5-C9-O10-C11 -56°; O2 on C3 equatorial; C6 on C5 equatorial; O10 on C9 equatorial | 4.7
4: C1-O2-C3-C4 78°; C4-C5-C6-N7 -107°; C6-N7-O8-H22 178°; C5-C9-O10-C11 162°; O2 on C3 equatorial; C6 on C5 equatorial; O10 on C9 equatorial | 5.8
5: C1-O2-C3-C4 171°; C4-C5-C6-N7 0°; C6-N7-O8-H22 180°; C5-C9-O10-C11 159° | 5.9

CO[C@H]1C[C@H](/C=N\O)[C@H]1/C(C#N)=N/c1cc[nH]n1:

1: C1-O2-C3-C4 166°; C4-C5-C6-N7 -171°; C6-N7-O8-H27 -179°; C5-C9-C10-C11 -176°; C10-N13-C14-C15 -143° | 0.0
2: C1-O2-C3-C4 176°; C4-C5-C6-N7 -154°; C6-N7-O8-H27 178°; C5-C9-C10-C11 -156°; C10-N13-C14-C15 140° | 2.6
3: C1-O2-C3-C4 174°; C4-C5-C6-N7 -173°; C6-N7-O8-H27 -179°; C5-C9-C10-C11 35°; C10-N13-C14-C15 -138° | 2.8
4: C1-O2-C3-C4 176°; C4-C5-C6-N7 -172°; C6-N7-O8-H27 -179°; C5-C9-C10-C11 30°; C10-N13-C14-C15 143° | 4.1
5: C1-O2-C3-C4 73°; C4-C5-C6-N7 -171°; C6-N7-O8-H27 -179°; C5-C9-C10-C11 -174°; C10-N13-C14-C15 -141° | 4.6

CO[C@H]1C[C@H](/C=N\O)[C@H]1/C(C#N)=N\c1cc[nH]n1:

1: C1-O2-C3-C4 172°; C4-C5-C6-N7 -161°; C6-N7-O8-H27 -179°; C5-C9-C10-C11 24°; C10-N13-C14-C15 152° | 0.0
2: C1-O2-C3-C4 81°; C4-C5-C6-N7 -159°; C6-N7-O8-H27 -179°; C5-C9-C10-C11 19°; C10-N13-C14-C15 156° | 1.4
3: C1-O2-C3-C4 84°; C4-C5-C6-N7 62°; C6-N7-O8-H27 178°; C5-C9-C10-C11 -24°; C10-N13-C14-C15 -148° | 6.1
4: C1-O2-C3-C4 85°; C4-C5-C6-N7 85°; C6-N7-O8-H27 -179°; C5-C9-C10-C11 155°; C10-N13-C14-C15 137° | 6.3
5: C1-O2-C3-C4 172°; C4-C5-C6-N7 76°; C6-N7-O8-H27 179°; C5-C9-C10-C11 32°; C10-N13-C14-C15 155° | 7.1